## Bond strengths, computed (gas phase, 298.15 K, ±0.5 kcal/mol)

### OC1CCCC(S)C1

{"bond": "O-H", "radicals_formed": "[O]C1CCCC(S)C1 + [H] (hydrogen atom)", "bond_dissociation_enthalpy_kcal_per_mol": 106.0}
{"bond": "C-H", "radicals_formed": "OC1[CH]CCC(S)C1 + [H] (hydrogen atom)", "bond_dissociation_enthalpy_kcal_per_mol": 100.1}
{"bond": "C-H", "radicals_formed": "OC1[CH]C(S)CCC1 + [H] (hydrogen atom)", "bond_dissociation_enthalpy_kcal_per_mol": 99.0}
{"bond": "C-H", "radicals_formed": "OC1CC[CH]C(S)C1 + [H] (hydrogen atom)", "bond_dissociation_enthalpy_kcal_per_mol": 99.0}
{"bond": "C-H", "radicals_formed": "OC1C[CH]CC(S)C1 + [H] (hydrogen atom)", "bond_dissociation_enthalpy_kcal_per_mol": 98.9}
{"bond": "C-O", "radicals_formed": "[OH] (hydroxyl radical) + SC1C[CH]CCC1", "bond_dissociation_enthalpy_kcal_per_mol": 95.5}
{"bond": "C-H", "radicals_formed": "O[C]1CCCC(S)C1 + [H] (hydrogen atom)", "bond_dissociation_enthalpy_kcal_per_mol": 94.1}
{"bond": "C-H", "radicals_formed": "OC1CCC[C](S)C1 + [H] (hydrogen atom)", "bond_dissociation_enthalpy_kcal_per_mol": 93.1}
{"bond": "S-H", "radicals_formed": "OC1CCCC([S])C1 + [H] (hydrogen atom)", "bond_dissociation_enthalpy_kcal_per_mol": 87.6}
{"bond": "C-S", "radicals_formed": "OC1C[CH]CCC1 + [SH] (sulfanyl radical)", "bond_dissociation_enthalpy_kcal_per_mol": 74.6}

### OC1CCCC(c2ccccc2)C1

{"bond": "C-H", "radicals_formed": "OC1CCCC(c2cc[c]cc2)C1 + [H] (hydrogen atom)", "bond_dissociation_enthalpy_kcal_per_mol": 112.9}
{"bond": "C-H", "radicals_formed": "OC1CCCC(c2c[c]ccc2)C1 + [H] (hydrogen atom)", "bond_dissociation_enthalpy_kcal_per_mol": 112.4}
{"bond": "C-H", "radicals_formed": "OC1CCCC(c2[c]cccc2)C1 + [H] (hydrogen atom)", "bond_dissociation_enthalpy_kcal_per_mol": 112.0}
{"bond": "O-H", "radicals_formed": "[O]C1CCCC(c2ccccc2)C1 + [H] (hydrogen atom)", "bond_dissociation_enthalpy_kcal_per_mol": 105.8}
{"bond": "C-C", "radicals_formed": "OC1C[CH]CCC1 + [c]1ccccc1 (phenyl radical)", "bond_dissociation_enthalpy_kcal_per_mol": 101.7}
{"bond": "C-H", "radicals_formed": "OC1[CH]CCC(c2ccccc2)C1 + [H] (hydrogen atom)", "bond_dissociation_enthalpy_kcal_per_mol": 100.0}
{"bond": "C-H", "radicals_formed": "OC1[CH]C(c2ccccc2)CCC1 + [H] (hydrogen atom)", "bond_dissociation_enthalpy_kcal_per_mol": 99.8}
{"bond": "C-H", "radicals_formed": "OC1CC[CH]C(c2ccccc2)C1 + [H] (hydrogen atom)", "bond_dissociation_enthalpy_kcal_per_mol": 99.3}
{"bond": "C-H", "radicals_formed": "OC1C[CH]CC(c2ccccc2)C1 + [H] (hydrogen atom)", "bond_dissociation_enthalpy_kcal_per_mol": 98.9}
{"bond": "C-O", "radicals_formed": "[OH] (hydroxyl radical) + [CH]1CCCC(c2ccccc2)C1", "bond_dissociation_enthalpy_kcal_per_mol": 95.9}
{"bond": "C-H", "radicals_formed": "O[C]1CCCC(c2ccccc2)C1 + [H] (hydrogen atom)", "bond_dissociation_enthalpy_kcal_per_mol": 94.2}
{"bond": "C-H", "radicals_formed": "OC1CCC[C](c2ccccc2)C1 + [H] (hydrogen atom)", "bond_dissociation_enthalpy_kcal_per_mol": 88.3}

### OCC1CCCC(C2CC2)C1

{"bond": "C-H", "radicals_formed": "OCC1CCCC(C2[CH]C2)C1 + [H] (hydrogen atom)", "bond_dissociation_enthalpy_kcal_per_mol": 108.7}
{"bond": "C-H", "radicals_formed": "OCC1CCCC([C]2CC2)C1 + [H] (hydrogen atom)", "bond_dissociation_enthalpy_kcal_per_mol": 106.5}
{"bond": "O-H", "radicals_formed": "[O]CC1CCCC(C2CC2)C1 + [H] (hydrogen atom)", "bond_dissociation_enthalpy_kcal_per_mol": 104.3}
{"bond": "C-H", "radicals_formed": "OCC1CC[CH]C(C2CC2)C1 + [H] (hydrogen atom)", "bond_dissociation_enthalpy_kcal_per_mol": 99.4}
{"bond": "C-H", "radicals_formed": "OCC1[CH]C(C2CC2)CCC1 + [H] (hydrogen atom)", "bond_dissociation_enthalpy_kcal_per_mol": 99.0}
{"bond": "C-H", "radicals_formed": "OCC1C[CH]CC(C2CC2)C1 + [H] (hydrogen atom)", "bond_dissociation_enthalpy_kcal_per_mol": 99.0}
{"bond": "C-H", "radicals_formed": "OCC1[CH]CCC(C2CC2)C1 + [H] (hydrogen atom)", "bond_dissociation_enthalpy_kcal_per_mol": 98.9}
{"bond": "C-C", "radicals_formed": "OCC1C[CH]CCC1 + [CH]1CC1", "bond_dissociation_enthalpy_kcal_per_mol": 98.4}
{"bond": "C-H", "radicals_formed": "OC[C]1CCCC(C2CC2)C1 + [H] (hydrogen atom)", "bond_dissociation_enthalpy_kcal_per_mol": 97.4}
{"bond": "C-H", "radicals_formed": "OCC1CCC[C](C2CC2)C1 + [H] (hydrogen atom)", "bond_dissociation_enthalpy_kcal_per_mol": 96.3}
{"bond": "C-H", "radicals_formed": "O[CH]C1CCCC(C2CC2)C1 + [H] (hydrogen atom)", "bond_dissociation_enthalpy_kcal_per_mol": 95.4}
{"bond": "C-O", "radicals_formed": "[OH] (hydroxyl radical) + [CH2]C1CCCC(C2CC2)C1", "bond_dissociation_enthalpy_kcal_per_mol": 94.1}
{"bond": "C-C", "radicals_formed": "[CH2]O + [CH]1CCCC(C2CC2)C1", "bond_dissociation_enthalpy_kcal_per_mol": 85.8}

### OCC1CCCC(CO)C1

{"bond": "O-H", "radicals_formed": "[O]CC1CCCC(CO)C1 + [H] (hydrogen atom)", "bond_dissociation_enthalpy_kcal_per_mol": 104.3}
{"bond": "C-H", "radicals_formed": "OCC1[CH]C(CO)CCC1 + [H] (hydrogen atom)", "bond_dissociation_enthalpy_kcal_per_mol": 99.5}
{"bond": "C-H", "radicals_formed": "OCC1C[CH]CC(CO)C1 + [H] (hydrogen atom)", "bond_dissociation_enthalpy_kcal_per_mol": 99.0}
{"bond": "C-H", "radicals_formed": "OCC1[CH]CCC(CO)C1 + [H] (hydrogen atom)", "bond_dissociation_enthalpy_kcal_per_mol": 98.9}
{"bond": "C-H", "radicals_formed": "OC[C]1CCCC(CO)C1 + [H] (hydrogen atom)", "bond_dissociation_enthalpy_kcal_per_mol": 97.4}
{"bond": "C-H", "radicals_formed": "O[CH]C1CCCC(CO)C1 + [H] (hydrogen atom)", "bond_dissociation_enthalpy_kcal_per_mol": 95.2}
{"bond": "C-O", "radicals_formed": "[OH] (hydroxyl radical) + [CH2]C1CCCC(CO)C1", "bond_dissociation_enthalpy_kcal_per_mol": 94.2}
{"bond": "C-C", "radicals_formed": "[CH2]O + OCC1C[CH]CCC1", "bond_dissociation_enthalpy_kcal_per_mol": 86.0}

### OCC1CCCC(F)C1

{"bond": "C-F", "radicals_formed": "OCC1C[CH]CCC1 + [F] (fluorine atom)", "bond_dissociation_enthalpy_kcal_per_mol": 115.5}
{"bond": "O-H", "radicals_formed": "[O]CC1CCCC(F)C1 + [H] (hydrogen atom)", "bond_dissociation_enthalpy_kcal_per_mol": 104.4}
{"bond": "C-H", "radicals_formed": "OCC1[CH]C(F)CCC1 + [H] (hydrogen atom)", "bond_dissociation_enthalpy_kcal_per_mol": 100.8}
{"bond": "C-H", "radicals_formed": "OCC1CC[CH]C(F)C1 + [H] (hydrogen atom)", "bond_dissociation_enthalpy_kcal_per_mol": 100.2}
{"bond": "C-H", "radicals_formed": "OCC1C[CH]CC(F)C1 + [H] (hydrogen atom)", "bond_dissociation_enthalpy_kcal_per_mol": 99.1}
{"bond": "C-H", "radicals_formed": "OCC1[CH]CCC(F)C1 + [H] (hydrogen atom)", "bond_dissociation_enthalpy_kcal_per_mol": 98.9}
{"bond": "C-H", "radicals_formed": "OCC1CCC[C](F)C1 + [H] (hydrogen atom)", "bond_dissociation_enthalpy_kcal_per_mol": 98.4}
{"bond": "C-H", "radicals_formed": "OC[C]1CCCC(F)C1 + [H] (hydrogen atom)", "bond_dissociation_enthalpy_kcal_per_mol": 97.8}
{"bond": "C-H", "radicals_formed": "O[CH]C1CCCC(F)C1 + [H] (hydrogen atom)", "bond_dissociation_enthalpy_kcal_per_mol": 95.4}
{"bond": "C-O", "radicals_formed": "[OH] (hydroxyl radical) + [CH2]C1CCCC(F)C1", "bond_dissociation_enthalpy_kcal_per_mol": 94.3}
{"bond": "C-C", "radicals_formed": "[CH2]O + FC1C[CH]CCC1", "bond_dissociation_enthalpy_kcal_per_mol": 85.8}

### OCC1CCCC(O)C1

{"bond": "O-H", "radicals_formed": "[O]C1CCCC(CO)C1 + [H] (hydrogen atom)", "bond_dissociation_enthalpy_kcal_per_mol": 105.8}
{"bond": "O-H", "radicals_formed": "[O]CC1CCCC(O)C1 + [H] (hydrogen atom)", "bond_dissociation_enthalpy_kcal_per_mol": 104.5}
{"bond": "C-H", "radicals_formed": "OCC1[CH]C(O)CCC1 + [H] (hydrogen atom)", "bond_dissociation_enthalpy_kcal_per_mol": 100.7}
{"bond": "C-H", "radicals_formed": "OCC1CC[CH]C(O)C1 + [H] (hydrogen atom)", "bond_dissociation_enthalpy_kcal_per_mol": 100.0}
{"bond": "C-H", "radicals_formed": "OCC1C[CH]CC(O)C1 + [H] (hydrogen atom)", "bond_dissociation_enthalpy_kcal_per_mol": 99.1}
{"bond": "C-H", "radicals_formed": "OCC1[CH]CCC(O)C1 + [H] (hydrogen atom)", "bond_dissociation_enthalpy_kcal_per_mol": 99.0}
{"bond": "C-H", "radicals_formed": "OC[C]1CCCC(O)C1 + [H] (hydrogen atom)", "bond_dissociation_enthalpy_kcal_per_mol": 97.7}
{"bond": "C-O", "radicals_formed": "OCC1C[CH]CCC1 + [OH] (hydroxyl radical)", "bond_dissociation_enthalpy_kcal_per_mol": 96.1}
{"bond": "C-H", "radicals_formed": "O[CH]C1CCCC(O)C1 + [H] (hydrogen atom)", "bond_dissociation_enthalpy_kcal_per_mol": 95.4}
{"bond": "C-O", "radicals_formed": "[OH] (hydroxyl radical) + [CH2]C1CCCC(O)C1", "bond_dissociation_enthalpy_kcal_per_mol": 94.7}
{"bond": "C-H", "radicals_formed": "OCC1CCC[C](O)C1 + [H] (hydrogen atom)", "bond_dissociation_enthalpy_kcal_per_mol": 94.0}
{"bond": "C-C", "radicals_formed": "[CH2]O + OC1C[CH]CCC1", "bond_dissociation_enthalpy_kcal_per_mol": 85.9}

### OCC1CCCC(S)C1

{"bond": "O-H", "radicals_formed": "[O]CC1CCCC(S)C1 + [H] (hydrogen atom)", "bond_dissociation_enthalpy_kcal_per_mol": 104.5}
{"bond": "C-H", "radicals_formed": "OCC1[CH]CCC(S)C1 + [H] (hydrogen atom)", "bond_dissociation_enthalpy_kcal_per_mol": 99.6}
{"bond": "C-H", "radicals_formed": "OCC1C[CH]CC(S)C1 + [H] (hydrogen atom)", "bond_dissociation_enthalpy_kcal_per_mol": 99.0}
{"bond": "C-H", "radicals_formed": "OCC1[CH]C(S)CCC1 + [H] (hydrogen atom)", "bond_dissociation_enthalpy_kcal_per_mol": 98.8}
{"bond": "C-H", "radicals_formed": "OCC1CC[CH]C(S)C1 + [H] (hydrogen atom)", "bond_dissociation_enthalpy_kcal_per_mol": 98.8}
{"bond": "C-H", "radicals_formed": "OC[C]1CCCC(S)C1 + [H] (hydrogen atom)", "bond_dissociation_enthalpy_kcal_per_mol": 97.6}
{"bond": "C-H", "radicals_formed": "O[CH]C1CCCC(S)C1 + [H] (hydrogen atom)", "bond_dissociation_enthalpy_kcal_per_mol": 95.2}
{"bond": "C-O", "radicals_formed": "[OH] (hydroxyl radical) + [CH2]C1CCCC(S)C1", "bond_dissociation_enthalpy_kcal_per_mol": 94.2}
{"bond": "C-H", "radicals_formed": "OCC1CCC[C](S)C1 + [H] (hydrogen atom)", "bond_dissociation_enthalpy_kcal_per_mol": 93.1}
{"bond": "S-H", "radicals_formed": "OCC1CCCC([S])C1 + [H] (hydrogen atom)", "bond_dissociation_enthalpy_kcal_per_mol": 87.5}
{"bond": "C-C", "radicals_formed": "[CH2]O + SC1C[CH]CCC1", "bond_dissociation_enthalpy_kcal_per_mol": 85.8}
{"bond": "C-S", "radicals_formed": "OCC1C[CH]CCC1 + [SH] (sulfanyl radical)", "bond_dissociation_enthalpy_kcal_per_mol": 75.1}

### OCC1CCCC(c2ccccc2)C1

{"bond": "C-H", "radicals_formed": "OCC1CCCC(c2cc[c]cc2)C1 + [H] (hydrogen atom)", "bond_dissociation_enthalpy_kcal_per_mol": 112.9}
{"bond": "C-H", "radicals_formed": "OCC1CCCC(c2c[c]ccc2)C1 + [H] (hydrogen atom)", "bond_dissociation_enthalpy_kcal_per_mol": 112.3}
{"bond": "C-H", "radicals_formed": "OCC1CCCC(c2[c]cccc2)C1 + [H] (hydrogen atom)", "bond_dissociation_enthalpy_kcal_per_mol": 111.9}
{"bond": "O-H", "radicals_formed": "[O]CC1CCCC(c2ccccc2)C1 + [H] (hydrogen atom)", "bond_dissociation_enthalpy_kcal_per_mol": 104.4}
{"bond": "C-C", "radicals_formed": "OCC1C[CH]CCC1 + [c]1ccccc1 (phenyl radical)", "bond_dissociation_enthalpy_kcal_per_mol": 102.0}
{"bond": "C-H", "radicals_formed": "OCC1[CH]CCC(c2ccccc2)C1 + [H] (hydrogen atom)", "bond_dissociation_enthalpy_kcal_per_mol": 99.4}
{"bond": "C-H", "radicals_formed": "OCC1CC[CH]C(c2ccccc2)C1 + [H] (hydrogen atom)", "bond_dissociation_enthalpy_kcal_per_mol": 99.1}
{"bond": "C-H", "radicals_formed": "OCC1C[CH]CC(c2ccccc2)C1 + [H] (hydrogen atom)", "bond_dissociation_enthalpy_kcal_per_mol": 99.0}
{"bond": "C-H", "radicals_formed": "OCC1[CH]C(c2ccccc2)CCC1 + [H] (hydrogen atom)", "bond_dissociation_enthalpy_kcal_per_mol": 98.9}
{"bond": "C-H", "radicals_formed": "OC[C]1CCCC(c2ccccc2)C1 + [H] (hydrogen atom)", "bond_dissociation_enthalpy_kcal_per_mol": 97.7}
{"bond": "C-H", "radicals_formed": "O[CH]C1CCCC(c2ccccc2)C1 + [H] (hydrogen atom)", "bond_dissociation_enthalpy_kcal_per_mol": 95.2}
{"bond": "C-O", "radicals_formed": "[OH] (hydroxyl radical) + [CH2]C1CCCC(c2ccccc2)C1", "bond_dissociation_enthalpy_kcal_per_mol": 94.4}
{"bond": "C-H", "radicals_formed": "OCC1CCC[C](c2ccccc2)C1 + [H] (hydrogen atom)", "bond_dissociation_enthalpy_kcal_per_mol": 88.5}
{"bond": "C-C", "radicals_formed": "[CH2]O + [CH]1CCCC(c2ccccc2)C1", "bond_dissociation_enthalpy_kcal_per_mol": 85.9}